Calculated bond dissociation enthalpies (isolated molecules, 298.15 K, ±0.4 kcal/mol):

CC(CCl)N=[N+]=[N-]

bond: radicals formed | bond dissociation enthalpy (kcal/mol)
C-N: C[CH]CCl + [N]=[N+]=[N-] | 70.6
C-C: C[CH]N=[N+]=[N-] + [CH2]Cl | 79.1
C-C: [CH3] + [N-]=[N+]=N[CH]CCl | 81.4
C-Cl: [CH2]C(C)N=[N+]=[N-] + [Cl] | 84.9
C-H: C[C](CCl)N=[N+]=[N-] + [H] | 88.0
C-H: CC([CH]Cl)N=[N+]=[N-] + [H] | 97.9
C-H: [CH2]C(CCl)N=[N+]=[N-] + [H] | 102.9

CSCC(F)F

C-S: C[S] + [CH2]C(F)F | 74.6
C-S: [CH3] + FC(F)C[S] | 74.7
C-C: [CH2]SC + F[CH]F | 87.4
C-H: CS[CH]C(F)F + [H] | 94.0
C-H: [CH2]SCC(F)F + [H] | 95.0
C-H: CSC[C](F)F + [H] | 101.2
C-F: CSC[CH]F + [F] | 119.9

O=[N+]([O-])C1CCN(S)C1

N-S: O=[N+]([O-])C1CC[N]C1 + [SH] | 59.4
C-N: O=[N+][O-] + SN1C[CH]CC1 | 59.7
S-H: O=[N+]([O-])C1CCN([S])C1 + [H] | 70.2
C-H: O=[N+]([O-])C1[CH]N(S)CC1 + [H] | 89.6
C-H: O=[N+]([O-])C1C[CH]N(S)C1 + [H] | 93.5
C-H: O=[N+]([O-])[C]1CCN(S)C1 + [H] | 93.8
C-H: O=[N+]([O-])C1[CH]CN(S)C1 + [H] | 99.6

C=COCC=CC

C-O: C=C[O] + [CH2]C=CC | 50.6
C-H: C=CO[CH]C=CC + [H] | 83.3
C-H: [CH2]C=CCOC=C + [H] | 87.7
C-C: [CH2]OC=C + [CH]=CC | 99.4
C-O: [CH]=C + CC=CC[O] | 101.1
C-C: [CH]=CCOC=C + [CH3] | 102.2
C-H: C=COCC=[C]C + [H] | 108.4
C-H: C=[C]OCC=CC + [H] | 109.7
C-H: C=COC[C]=CC + [H] | 110.4
C-H: [CH]=COCC=CC + [H] | 112.8